**Proton affinities, computed (gas phase, 298.15 K, machine-learned potential, ±0.5 kcal/mol)**

CCC(=N)N:

ion formed     atom  proton affinity (kcal/mol)
CCC(N)=[NH2+]  N     234.9

Fc1ccc(C2CC2C=Cc2ccncc2)cc1:

ion formed                       atom  proton affinity (kcal/mol)
Fc1ccc(C2CC2C=Cc2cc[nH+]cc2)cc1  N     232.7

COC=CC(O)CC(C)=O:

ion formed             atom  proton affinity (kcal/mol)
COC=CC([OH2+])CC(C)=O  O     215.4
COC=CC(O)CC(C)=[OH+]   O     215.2

O=C(CS)Nc1cccc(C2CC2)c1:

ion formed                   atom  proton affinity (kcal/mol)
[OH+]=C(CS)Nc1cccc(C2CC2)c1  O     213.5

CNC(=O)OCNC(C)=O:

ion formed            atom  proton affinity (kcal/mol)
CNC(=O)OCNC(C)=[OH+]  O     222.9
CNC(=[OH+])OCNC(C)=O  O     222.6